## Calculated bond lengths and angles (gas phase, atoms numbered as in the SMILES, hydrogens last)

### C=C[C@@H](CC(=O)O)C[C@@H](N)C=C

bond	length (Å)
C1=C2	1.332
C2-C3	1.501
C3-C4	1.542
C4-C5	1.517
C5=O6	1.203
C5-O7	1.338
C3-C8	1.536
C8-C9	1.535
C9-N10	1.479
C9-C11	1.500
C11=C12	1.332

angle	value (degrees)
C1-C2-C3	123.7
C2-C3-C4	111.1
C2-C3-C8	110.0
C4-C3-C8	114.6
C3-C4-C5	113.2
C4-C5-O6	122.9
C4-C5-O7	115.9
O6-C5-O7	121.2
C3-C8-C9	114.1
C8-C9-N10	109.6
C8-C9-C11	111.7
N10-C9-C11	111.7
C9-C11-C12	124.1

### C=C[C@@H](CC(=O)O)C[C@H](N)C=C

bond	length (Å)
C1=C2	1.333
C2-C3	1.507
C3-C4	1.530
C4-C5	1.504
C5=O6	1.203
C5-O7	1.350
C3-C8	1.525
C8-C9	1.527
C9-N10	1.467
C9-C11	1.501
C11=C12	1.332

angle	value (degrees)
C1-C2-C3	126.4
C2-C3-C4	109.4
C2-C3-C8	114.3
C4-C3-C8	109.6
C3-C4-C5	113.5
C4-C5-O6	126.1
C4-C5-O7	111.5
O6-C5-O7	122.4
C3-C8-C9	114.3
C8-C9-N10	108.0
C8-C9-C11	111.3
N10-C9-C11	112.9
C9-C11-C12	124.4